# Tautomeric equilibria, computed (isolated molecules, 298.15 K, from a machine-learned potential, ±2 kJ/mol)

tautomer A: tautomer B, ΔH (A to B) (kJ/mol), ΔG (A to B) (kJ/mol), B at equilibrium (%)
CC(=O)OC=C(O)Nc1cccc(Br)c1: CC(=O)OCC(=O)Nc1cccc(Br)c1, -105.4, -103.2, >99
CC(=O)OCC(O)=Nc1cccc(Br)c1: CC(=O)OCC(=O)Nc1cccc(Br)c1, -49.9, -50.8, >99
C=C(O)OC=C(O)Nc1cccc(Br)c1: CC(=O)OCC(=O)Nc1cccc(Br)c1, -210.3, -210.9, >99
C=C(O)OCC(O)=Nc1cccc(Br)c1: CC(=O)OCC(=O)Nc1cccc(Br)c1, -162.8, -164.9, >99
COC(=O)C=CNCS(C)(=O)=O: COC(=O)CC=NCS(C)(=O)=O, 9.4, 6.8, 6
COC(O)=CC=NCS(C)(=O)=O: COC(=O)CC=NCS(C)(=O)=O, -31.3, -36.3, >99
C=C(O)C(O)=CCc1ccccc1: CC(=O)C(=O)CCc1ccccc1, -74.8, -77.5, >99
C=C(O)C(=O)CCc1ccccc1: CC(=O)C(=O)CCc1ccccc1, -18.5, -20.5, >99
CC(O)=C(O)C=Cc1ccccc1: CC(=O)C(=O)CCc1ccccc1, -49.7, -51.0, >99
CC(=O)C(O)=CCc1ccccc1: CC(=O)C(=O)CCc1ccccc1, -6.6, -8.3, 97